## Calculated reaction energies (gas phase, 298.15 K, from a machine-learned potential, ±0.05 eV)

| reaction | type | reaction enthalpy (eV) | ΔG (eV) |
| --- | --- | --- | --- |
| COC(OC(=O)c1cn[nH]c1)Oc1cccc(CCO)c1 + chlorine (ClCl) → COC(OC(=O)c1cn[nH]c1)Oc1cc(CCO)ccc1Cl + hydrogen chloride (Cl) | chlorination of the aromatic ring | -1.146 | -1.129 |
| COC(OC(=O)c1cn[nH]c1)Oc1cccc(CCO)c1 → COC(OC(=O)c1cn[nH]c1)Oc1cccc(CC=O)c1 + hydrogen ([H][H]) | loss of hydrogen from the alcohol | 0.858 | 0.431 |